Electron affinities of radicals (calculated, gas phase, 298.15 K, from a machine-learned potential, ±0.018 eV)

radical	anion	electron affinity (eV)
C=C([NH])C1CC1	C=C([NH-])C1CC1	1.173
[O]C(=C=O)CF	O=C=C([O-])CF	1.534